Computed reaction enthalpies from bond strengths (isolated molecules, 298.15 K, bond dissociation enthalpies in kJ/mol, ±2 kJ/mol):

CCC=CC(=O)COC(C)=O + water, O -> ethanol, CCO + C=CC(=O)COC(C)=O: ΔH 65 kJ/mol
  broken: C-C in CCC=CC(=O)COC(C)=O 423, O-H in water, O 496
  formed: C-O in ethanol, CCO 393, C-H in C=CC(=O)COC(C)=O 461